Distorted molecules: calculated positions (Å) and forces (meV/Å, ±9); atoms in the order of the SMILES, hydrogens last

CO[P@@](=O)(O)OCC=O

Energy above the relaxed shape: 1687 meV

atom x y z Fx Fy Fz
C1 2.181 0.217 -1.770 317 2489 2661
O2 1.538 -0.773 -0.993 4640 -1078 -2015
P3 0.142 -0.734 -0.590 -7806 6627 328
O4 -0.857 0.108 -1.467 3238 -3048 2489
O5 -0.174 -2.161 -0.211 -2197 -1682 2276
O6 0.250 0.136 0.879 447 -2150 -1631
C7 -0.820 0.886 1.312 334 2266 -1633
C8 -2.041 0.197 1.685 2668 -7799 -1407
O9 -2.118 -1.100 1.537 -166 4743 415
H10 1.605 0.643 -2.537 -1175 -49 -1020
H11 3.101 -0.125 -2.131 1112 -890 -392
H12 2.382 1.072 -1.049 10 -896 -896
H13 -0.932 -2.140 0.516 1656 138 -1706
H14 -1.117 1.619 0.499 86 -547 618
H15 -0.419 1.509 2.105 -337 93 479
H16 -2.770 0.688 2.173 -2827 1783 1437

C=C(C)[C@@H]1N[C@@H]1c1ccc(C)cc1

Energy above the relaxed shape: 5074 meV

atom x y z Fx Fy Fz
C1 0.984 -0.158 3.700 3663 4889 -1981
C2 1.079 -0.394 2.375 -308 -1489 205
C3 1.953 0.257 1.281 5866 -6533 8183
C4 0.348 -1.591 2.046 -4260 -5011 -2412
N5 0.664 -2.561 0.783 2314 3701 734
C6 -0.489 -1.805 0.722 -2478 -987 1333
C7 -0.637 -0.753 -0.246 -614 4273 -4220
C8 0.053 -0.685 -1.513 2731 -2052 1455
C9 0.018 0.383 -2.428 -1994 -555 963
C10 -0.987 1.447 -2.265 4295 -8786 6069
C11 -1.114 2.392 -3.124 -247 9151 -9705
C12 -1.630 1.421 -1.068 1505 -3455 366
C13 -1.530 0.388 -0.149 1131 -2868 1378
H14 0.309 -0.420 4.438 -1038 -1288 930
H15 1.634 0.772 3.909 -1172 -1291 510
H16 2.615 -0.691 0.924 -1468 2163 430
H17 2.675 0.844 1.862 -357 655 -833
H18 1.487 0.579 0.542 -4016 3404 -6259
H19 -0.323 -2.219 2.805 2179 1775 -1002
H20 0.653 -3.529 0.824 -521 -1895 894
H21 -1.477 -2.391 0.821 1294 979 347
H22 0.892 -1.554 -1.601 -2047 2139 -283
H23 0.607 0.220 -3.321 -86 543 -153
H24 -0.786 2.046 -4.212 -1520 498 1719
H25 -2.096 2.992 -3.096 1286 -1165 -384
H26 -0.335 3.227 -3.123 -660 -757 809
H27 -2.373 2.048 -0.913 -3239 3242 771
H28 -2.178 0.304 0.712 -242 722 135

c1csc([C@@H]2C[C@H]2C2CCC2)c1

Energy above the relaxed shape: 6781 meV

atom x y z Fx Fy Fz
C1 -0.222 -4.318 -0.380 764 -804 7546
C2 -0.212 -3.918 -1.542 -992 575 -13671
S3 0.266 -2.280 -1.877 -505 -1327 -183
C4 0.516 -2.102 -0.230 -516 -833 2771
C5 0.846 -0.718 0.249 3590 -2664 1071
C6 0.513 -0.359 1.705 765 -2652 3169
C7 -0.106 0.230 0.648 -4912 6927 -5782
C8 0.320 1.764 0.158 -7765 -5227 -649
C9 -0.564 2.866 0.630 -5659 -1779 10772
C10 -0.422 3.552 -0.514 -53 5449 -6890
C11 -0.021 2.283 -1.256 -11986 -1898 8443
C12 0.173 -3.324 0.516 1512 5095 -2350
H13 -0.247 -5.293 -0.111 -757 -2818 770
H14 -0.445 -4.582 -2.570 675 1763 3090
H15 1.861 -0.293 0.145 -585 -663 -1044
H16 1.149 0.209 2.312 1229 634 465
H17 0.016 -1.107 2.282 -471 -332 115
H18 -1.199 0.061 0.313 1782 197 941
H19 1.115 2.141 0.510 7182 1450 2049
H20 -1.794 2.622 0.894 3103 -116 -1280
H21 -0.421 3.365 1.718 515 -886 -2374
H22 0.282 4.389 -0.580 820 -577 358
H23 -1.278 4.100 -0.889 -575 -240 -210
H24 0.599 2.299 -1.861 10500 319 -10206
H25 -1.011 1.749 -1.734 2377 1127 1410
H26 0.315 -3.222 1.540 -33 -721 1669